Computed electron affinities of radicals (isolated molecules, 298.15 K, ±0.017 eV):

{"radical": "CCC([NH])=N", "anion": "CCC(=N)[NH-]", "electron_affinity_ev": 2.068}